Conformers, computed (gas phase, atoms numbered as in the SMILES, hydrogens last, ±0.1 kcal/mol)

COC(=O)c1ccc2c(CO)nc(S(N)(=O)=O)nc2c1:

conformer: shape | relative energy (kcal/mol)
1: C1-O2-C3-O4 0°; O2-C3-C5-C6 -1°; C8-C9-C10-O11 -179°; C9-C10-O11-H28 -1°; N12-C13-S14-N15 -175°; hydrogen bond O11-H···N12 2.01 Å | 0.00
2: C1-O2-C3-O4 0°; O2-C3-C5-C6 180°; C8-C9-C10-O11 179°; C9-C10-O11-H28 5°; N12-C13-S14-N15 60°; hydrogen bond O11-H···N12 2.01 Å | 1.25
3: C1-O2-C3-O4 0°; O2-C3-C5-C6 179°; C8-C9-C10-O11 -180°; C9-C10-O11-H28 -1°; N12-C13-S14-N15 170°; hydrogen bond O11-H···N12 2.01 Å | 1.73
4: C1-O2-C3-O4 0°; O2-C3-C5-C6 3°; C8-C9-C10-O11 180°; C9-C10-O11-H28 -1°; N12-C13-S14-N15 164°; hydrogen bond O11-H···N12 2.01 Å | 2.09
5: C1-O2-C3-O4 0°; O2-C3-C5-C6 0°; C8-C9-C10-O11 -180°; C9-C10-O11-H28 -1°; N12-C13-S14-N15 1°; hydrogen bond O11-H···N12 1.98 Å | 3.32

COC(=O)c1ccc2c(c1)[C@@H]([C@@](C)(CCl)B(O)O)[C@H](CN)C2:

1: C1-O2-C3-O4 0°; O2-C3-C5-C6 1°; C9-C11-C12-C13 64°; C11-C12-C14-Cl15 174°; C11-C12-B16-O17 122° | 0.00
2: C1-O2-C3-O4 0°; O2-C3-C5-C6 -1°; C9-C11-C12-C13 64°; C11-C12-C14-Cl15 174°; C11-C12-B16-O17 120° | 1.40
3: C1-O2-C3-O4 0°; O2-C3-C5-C6 180°; C9-C11-C12-C13 -171°; C11-C12-C14-Cl15 -178°; C11-C12-B16-O17 -73° | 1.94
4: C1-O2-C3-O4 -1°; O2-C3-C5-C6 177°; C9-C11-C12-C13 65°; C11-C12-C14-Cl15 172°; C11-C12-B16-O17 119° | 2.74
5: C1-O2-C3-O4 0°; O2-C3-C5-C6 -5°; C9-C11-C12-C13 64°; C11-C12-C14-Cl15 172°; C11-C12-B16-O17 -59° | 3.21

COC(=O)c1ccc2c3c(cnc2c1)SCC3:

1: C1-O2-C3-O4 0°; O2-C3-C5-C6 180° | 0.00
2: C1-O2-C3-O4 0°; O2-C3-C5-C6 1° | 0.53